**Enthalpies of isomers, calculated (gas phase, 298.15 K)**

**C6H13NOS (±0.19 kcal/mol)**

isomer: ΔH relative to the lowest isomer listed (kcal/mol)
CCC/C(=N\CS)OC: 0.0
CCC/C(=N/CS)OC: 4.1

**C7H12O3 (±0.5 kcal/mol)**

O=C(O)[C@@H]1CCCC[C@H]1O: 0.0
CCCC(=O)OC(=O)CC: 7.5
C[C@@H]1CCC[C@H](C(=O)O)O1: 8.6
CCCC(=O)C(=O)CCO: 29.7
COC[C@@H](C(=O)O)C1CC1: 40.9

**C4H5F3O2 (±0.4 kcal/mol)**

O=CCCOC(F)(F)F: 0.0
C=C[C@@H](O)OC(F)(F)F: 6.0
C=C(O)COC(F)(F)F: 6.7

**C10H9N7O6S (±0.3 kcal/mol)**

CS(=O)(=O)c1nc(/C(=N\O/C=N\O)C(N)=O)nc2c(O)ncnc12: 0.0
CS(=O)(=O)c1nc(/C(=N/O/C=N\O)C(N)=O)nc2c(O)ncnc12: 1.0
CS(=O)(=O)c1nc(/C(=N\O/C=N/O)C(N)=O)nc2c(O)ncnc12: 1.5
CS(=O)(=O)c1nc(/C(=N/O/C=N/O)C(N)=O)nc2c(O)ncnc12: 2.7

**C5H5F3OS (±0.5 kcal/mol)**

FC(F)(F)O[C@@H]1[C@H]2[C@@H](S)[C@@H]12: 0.0
C[S@@](=O)[C@H]1C=C1C(F)(F)F: 23.1

**C6H10O (±0.3 kcal/mol)**

C=CC(=C)CCO: 0.0
C#CCC(C)(C)O: 7.2
C=C(C)[C@@H]1O[C@H]1C: 7.6
C=CC[C@@H]1O[C@H]1C: 11.0
C=C[C@@H]1O[C@H]1CC: 11.2
C=CC(=C)COC: 11.4
C#CCC[C@@H](C)O: 12.1
C#CC(C)(C)CO: 12.2
C#C[C@@H](C)CCO: 15.0
C[C@@H]1O[C@H]1C1CC1: 16.5
C#CC[C@@H](C)OC: 22.9
C#C[C@@H](C)COC: 24.8

**C6H9F3O (±0.2 kcal/mol)**

OCCC/C=C/C(F)(F)F: 0.0
OCCC/C=C\C(F)(F)F: 1.5

**C7H9NO3 (±0.2 kcal/mol)**

NC(=O)C/C=C/C(=O)CC=O: 0.0
NC(=O)C/C=C\C(=O)CC=O: 0.8